Reaction energies, calculated (isolated molecules, 298.15 K, from a machine-learned potential, ±0.03 eV):

| reaction | type | heat of reaction (eV) | ΔG (eV) | log10 K |
| --- | --- | --- | --- | --- |
| CC(=O)CC=Cc1cccc(CN)c1 + Br (hydrogen bromide) -> CC(=O)CC(Br)Cc1cccc(CN)c1 | addition of hydrogen bromide to the C=C bond | -0.758 | -0.212 | 3.6 |
| CC(CC(N)=O)N(C)C + ClCl (chlorine) -> CC(C(Cl)C(N)=O)N(C)C + Cl (hydrogen chloride) | chlorination of a saturated carbon | -1.133 | -1.106 | 18.7 |
| C=Cc1cccc(S(=O)(=O)NCC(F)(F)F)c1 + BrBr (bromine) -> O=S(=O)(NCC(F)(F)F)c1cccc(C(Br)CBr)c1 | addition of bromine to the C=C bond | -1.141 | -0.601 | 10.2 |